**Reaction energies, calculated (gas phase, 298.15 K, ±4 kJ/mol)**

reaction: type | heat of reaction (kJ/mol) | Gibbs energy of reaction (kJ/mol)
- CCOc1c([N+](=O)[O-])ccc2c(C(=O)Oc3nccnc3N)cccc12 + O = CCOc1cccc2c(C(=O)Oc3nccnc3N)cccc12 + O[N+](=O)[O-]: reverse of the nitration of the aromatic ring with nitric acid | 98 | 92
- CCOc1ccc(Cl)c2c(C(=O)Oc3nccnc3N)cccc12 + Cl = CCOc1cccc2c(C(=O)Oc3nccnc3N)cccc12 + ClCl: reverse of the chlorination of the aromatic ring | 97 | 95
- CC + COc1cccc2cccnc12 = CCOc1cccc2cccnc12 + C: reverse of the exchange of groups with methane | -25 | -22
- ClCCOc1cccc2cccnc12 + Cl = CCOc1cccc2cccnc12 + ClCl: reverse of the chlorination of a saturated carbon | 114 | 112
- CCOc1c(Cl)cccc1C#Cn1ncc(P(C)C)n1 + Cl = CCOc1ccccc1C#Cn1ncc(P(C)C)n1 + ClCl: reverse of the chlorination of the aromatic ring | 111 | 109
- C#Cn1ncc(P(C)C)n1 + CCOc1ccccc1C = CCOc1ccccc1C#Cn1ncc(P(C)C)n1 + C: reverse of the exchange of groups with methane | -34 | -22
- CCOc1ccc([N+](=O)[O-])cc1C(C)=O + O = CCOc1ccccc1C(C)=O + O[N+](=O)[O-]: reverse of the nitration of the aromatic ring with nitric acid | 127 | 121